# Calculated dissociation curves (isolated molecules, molecules kept rigid in the shapes that they have in contact, zero with the same shapes far apart, ±0.4 kJ/mol)

## CO[C@@H](C)Cl and N-methylacetamide, CNC(C)=O, Cl···H

distance (Å)	energy (kJ/mol)
2.44	-14.0
2.64	-22.4
2.84	-24.3
3.04	-23.2
3.24	-20.9
3.54	-17.0
3.84	-13.4
4.34	-9.0
4.84	-6.2
5.84	-3.2
6.84	-1.9
8.84	-0.8

## aniline, Nc1ccccc1 and sulfur dioxide, O=S=O, N···S

distance (Å)	energy (kJ/mol)
2.27	-13.6
2.47	-24.8
2.67	-27.6
2.87	-26.1
3.07	-22.8
3.37	-17.4
3.67	-12.6
4.17	-7.2
4.67	-4.2
5.67	-1.6
6.67	-0.6
8.67	-0.2